# Proton affinities of C#CCC(=O)N(C)CC(C)C, calculated (isolated molecules, 298.15 K, ±2 kJ/mol)

ion formed,atom,proton affinity (kJ/mol)
C#CCC(=[OH+])N(C)CC(C)C,O,930.2